## Tautomeric equilibria (computed, isolated molecules, 298.15 K, ±0.014 to 0.03 eV)

tautomer A,tautomer B,ΔH (A to B) (eV),ΔG (A to B) (eV)
CNc1cccc(C(N)=O)c1,CNc1cccc(C(=N)O)c1,0.504,0.517
COCC(=O)C=CCCc1ccccc1,COCC(O)=CC=CCc1ccccc1,0.212,0.197
COCC(=O)C=CCCc1ccccc1,COC=C(O)C=CCCc1ccccc1,0.227,0.182
COCC(=O)C=CCCc1ccccc1,COCC(=O)CC=CCc1ccccc1,0.062,0.015
COCC(=O)C=CCCc1ccccc1,COC=C(O)CC=CCc1ccccc1,0.388,0.348
O=C(COC(F)(F)F)C(=O)C[N+](=O)[O-],O=C(C=[N+]([O-])O)C(O)=COC(F)(F)F,0.517,0.538
O=C(COC(F)(F)F)C(=O)C[N+](=O)[O-],[O-][N+](O)=C=C(O)C(O)=COC(F)(F)F,2.339,2.329
O=C(COC(F)(F)F)C(=O)C[N+](=O)[O-],O=[N+]([O-])C=C(O)C(O)=COC(F)(F)F,0.051,0.091
O=C(COC(F)(F)F)C(=O)C[N+](=O)[O-],O=C(COC(F)(F)F)C(O)=C=[N+]([O-])O,1.692,1.706
NC(=O)CNc1cccc(N)c1,Nc1cccc(N=CC(N)O)c1,0.951,0.948
NC(=O)CNc1cccc(N)c1,NC(O)=CNc1cccc(N)c1,0.906,0.906
NC(=O)CNc1cccc(N)c1,N=C(O)CNc1cccc(N)c1,0.535,0.539
O=C(O)CCC(=O)c1ccc(C(F)(F)F)cc1,O=C(CC=C(O)O)c1ccc(C(F)(F)F)cc1,0.979,1.005
O=C(O)CCC(=O)c1ccc(C(F)(F)F)cc1,OC(O)=CC=C(O)c1ccc(C(F)(F)F)cc1,1.288,1.308
O=C(O)CCC(=O)c1ccc(C(F)(F)F)cc1,O=C(O)CC=C(O)c1ccc(C(F)(F)F)cc1,0.374,0.391
CCc1c[nH]c2cc(C=O)ccc12,CCC1=c2ccc(=CO)cc2N=C1,1.304,1.298
CCc1c[nH]c2cc(C=O)ccc12,CCC1=C2C=CC(C=O)C=C2N=C1,1.579,1.543
CCc1c[nH]c2cc(C=O)ccc12,CCC1C=Nc2cc(C=O)ccc21,0.505,0.508
FCc1cnc[nH]1,FCc1c[nH]cn1,-0.025,-0.025
CC(=O)C1CC(C(C)(C)CC(=O)O)C1,C=C(O)C1CC(C(C)(C)C=C(O)O)C1,1.649,1.685
CC(=O)C1CC(C(C)(C)CC(=O)O)C1,CC(=O)C1CC(C(C)(C)C=C(O)O)C1,1.061,1.091
CC(=O)C1CC(C(C)(C)CC(=O)O)C1,CC(O)=C1CC(C(C)(C)CC(=O)O)C1,0.515,0.522
CC(=O)C1CC(C(C)(C)CC(=O)O)C1,C=C(O)C1CC(C(C)(C)CC(=O)O)C1,0.513,0.543
Cc1c(C#CCl)cc(C(N)O)c(C)c1O,CC1=C(C(N)O)C=C(C#CCl)C(C)C1=O,0.748,0.709
CC(=O)CCC(O)C(O)C(N)=O,CC(O)=CCC(O)C(=O)C(N)O,1.269,1.270
CC(=O)CCC(O)C(O)C(N)=O,C=C(O)CCC(O)C(O)=C(N)O,1.730,1.754
CC(=O)CCC(O)C(O)C(N)=O,C=C(O)CCC(O)C(O)C(N)=O,0.692,0.678
CC(=O)CCC(O)C(O)C(N)=O,CC(O)=CCC(O)C(O)C(N)=O,0.459,0.484
COP(=O)(OC)OCC(=O)OCC(C)=O,C=C(O)COC(=O)COP(=O)(OC)OC,0.271,0.340
COP(=O)(OC)OCC(=O)OCC(C)=O,C=C(O)COC(O)=COP(=O)(OC)OC,1.463,1.485
COP(=O)(OC)OCC(=O)OCC(C)=O,COP(=O)(OC)OCC(=O)OC=C(C)O,0.462,0.438
COP(=O)(OC)OCC(=O)OCC(C)=O,COP(=O)(OC)OC=C(O)OCC(C)=O,0.912,0.934
CSCC(C)CC(=O)O,CSCC(C)C=C(O)O,1.130,1.123